## Conformers of N#Cc1ccc([C@H]2CSCS2)cc1 (calculated, gas phase, atoms numbered as in the SMILES, hydrogens last, ±0.4 kJ/mol)

conformer: shape, relative energy (kJ/mol)
1: C5-C6-C7-C8 -20°, 0.00
2: C5-C6-C7-C8 118°, 1.11